Electron affinities of radicals, computed (gas phase, 298.15 K, from a machine-learned potential, ±2 kJ/mol)

{"radical": "[C]#CCNS(=O)(=O)c1cccc(CC)c1", "anion": "[C-]#CCNS(=O)(=O)c1cccc(CC)c1", "electron_affinity_kj_per_mol": 358.9}
{"radical": "C#CC[N]S(=O)(=O)c1cccc(CC)c1", "anion": "C#CC[N-]S(=O)(=O)c1cccc(CC)c1", "electron_affinity_kj_per_mol": 329.8}
{"radical": "[C]#CCNS(=O)(=O)c1cccc(F)c1", "anion": "[C-]#CCNS(=O)(=O)c1cccc(F)c1", "electron_affinity_kj_per_mol": 359.3}
{"radical": "C#CC[N]S(=O)(=O)c1cccc(F)c1", "anion": "C#CC[N-]S(=O)(=O)c1cccc(F)c1", "electron_affinity_kj_per_mol": 335.9}